## Computed tautomers (isolated molecules, 298.15 K, machine-learned potential, ±0.5 kcal/mol)

tautomer A: tautomer B; ΔH (A to B) (kcal/mol); ΔG (A to B) (kcal/mol); B at equilibrium (%)
- C=C(O)OCC=C=CC(=O)O: CC(=O)OCC=C=CC(=O)O; -27.0; -27.8; >99
- C=C(O)OCC=C=CCC#N: CC(=O)OCC=C=CCC#N; -26.4; -26.8; >99
- C=C(O)OCC=C=C[N+](=O)[O-]: CC(=O)OCC=C=C[N+](=O)[O-]; -26.0; -27.5; >99
- CC(=O)OCC=C=C=[N+]([O-])O: CC(=O)OCC=C=C[N+](=O)[O-]; -28.2; -28.1; >99
- C=C(O)OCC=C=C=[N+]([O-])O: CC(=O)OCC=C=C[N+](=O)[O-]; -55.6; -55.4; >99
- COC(O)=CC=C=COc1ccccc1: COC(=O)CC=C=COc1ccccc1; -18.6; -19.0; >99
- COCC=C=CC=CO: COCC=C=CCC=O; -1.6; -2.5; 99
- C=C(O)C=C=CCSC: CSCC=C=CC(C)=O; -11.2; -12.0; >99